Relaxed molecules, calculated positions (Å). Atoms in the order of the SMILES, hydrogens last

CC(C)[C@H]1CC[C@@H]1c1ccccc1

Bonds of each atom but hydrogen, with their lengths:
C1: C2 1.522, H14 1.092, H15 1.091, H16 1.090
C2: C1 1.522, C3 1.525, C4 1.515, H17 1.096
C3: C2 1.525, H18 1.089, H19 1.092, H20 1.090
C4: C2 1.515, C5 1.545, C7 1.554, H21 1.094
C5: C4 1.545, C6 1.543, H22 1.088, H23 1.092
C6: C5 1.543, C7 1.549, H24 1.090, H25 1.087
C7: C4 1.554, C6 1.549, C8 1.497, H26 1.094
C8: C7 1.497, C9 1.397, C13 1.395
C9: C8 1.397, C10 1.390, H27 1.082
C10: C9 1.390, C11 1.392, H28 1.081
C11: C10 1.392, C12 1.389, H29 1.081
C12: C11 1.389, C13 1.392, H30 1.081
C13: C8 1.395, C12 1.392, H31 1.083

C1: at (-1.885, 2.752, 0.916)
C2: at (-1.652, 1.297, 0.534)
C3: at (-1.877, 1.078, -0.958)
C4: at (-0.260, 0.858, 0.941)
C5: at (0.113, 0.806, 2.439)
C6: at (0.942, -0.460, 2.139)
C7: at (0.109, -0.649, 0.847)
C8: at (0.757, -1.197, -0.386)
C9: at (1.883, -0.586, -0.943)
C10: at (2.476, -1.095, -2.092)
C11: at (1.954, -2.230, -2.706)
C12: at (0.838, -2.851, -2.160)
C13: at (0.247, -2.336, -1.010)
H14: at (-1.186, 3.401, 0.384)
H15: at (-2.897, 3.070, 0.660)
H16: at (-1.741, 2.911, 1.985)
H17: at (-2.365, 0.675, 1.088)
H18: at (-2.886, 1.367, -1.248)
H19: at (-1.174, 1.680, -1.538)
H20: at (-1.725, 0.035, -1.235)
H21: at (0.485, 1.446, 0.396)
H22: at (0.624, 1.662, 2.874)
H23: at (-0.765, 0.570, 3.043)
H24: at (1.974, -0.208, 1.893)
H25: at (0.936, -1.271, 2.863)
H26: at (-0.784, -1.236, 1.079)
H27: at (2.300, 0.296, -0.476)
H28: at (3.345, -0.606, -2.510)
H29: at (2.415, -2.626, -3.600)
H30: at (0.424, -3.734, -2.627)
H31: at (-0.625, -2.822, -0.590)

c1ccc([C@H](c2ccncc2)C2CCC2)cc1

Bonds of each atom but hydrogen, with their lengths:
C1: C2 1.392, C17 1.389, H18 1.081
C2: C1 1.392, C3 1.387, H19 1.080
C3: C2 1.387, C4 1.398, H20 1.084
C4: C3 1.398, C5 1.514, C16 1.393
C5: C4 1.514, C6 1.513, C12 1.522, H21 1.095
C6: C5 1.513, C7 1.393, C11 1.391
C7: C6 1.393, C8 1.388, H22 1.082
C8: C7 1.388, N9 1.336, H23 1.081
N9: C8 1.336, C10 1.335
C10: N9 1.335, C11 1.391, H24 1.082
C11: C6 1.391, C10 1.391, H25 1.081
C12: C5 1.522, C13 1.546, C15 1.547, H26 1.093
C13: C12 1.546, C14 1.544, H27 1.090, H28 1.088
C14: C13 1.544, C15 1.545, H29 1.089, H30 1.087
C15: C12 1.547, C14 1.545, H31 1.090, H32 1.087
C16: C4 1.393, C17 1.394, H33 1.080
C17: C1 1.389, C16 1.394, H34 1.081

C1: at (4.063, 0.474, -0.338)
C2: at (3.552, -0.737, -0.795)
C3: at (2.207, -1.031, -0.624)
C4: at (1.344, -0.129, 0.005)
C5: at (-0.120, -0.492, 0.139)
C6: at (-0.857, -0.342, -1.174)
C7: at (-0.706, 0.787, -1.976)
C8: at (-1.449, 0.894, -3.144)
N9: at (-2.316, -0.031, -3.566)
C10: at (-2.454, -1.112, -2.795)
C11: at (-1.757, -1.310, -1.608)
C12: at (-0.851, 0.288, 1.222)
C13: at (-0.411, 0.117, 2.694)
C14: at (-1.900, 0.183, 3.096)
C15: at (-2.261, -0.192, 1.641)
C16: at (1.867, 1.080, 0.458)
C17: at (3.217, 1.381, 0.287)
H18: at (5.111, 0.706, -0.465)
H19: at (4.202, -1.450, -1.281)
H20: at (1.812, -1.973, -0.986)
H21: at (-0.170, -1.549, 0.419)
H22: at (-0.008, 1.568, -1.705)
H23: at (-1.339, 1.763, -3.778)
H24: at (-3.155, -1.859, -3.144)
H25: at (-1.915, -2.212, -1.033)
H26: at (-0.897, 1.348, 0.961)
H27: at (-0.001, -0.881, 2.852)
H28: at (0.273, 0.850, 3.116)
H29: at (-2.200, 1.205, 3.325)
H30: at (-2.243, -0.475, 3.890)
H31: at (-2.346, -1.273, 1.526)
H32: at (-3.122, 0.284, 1.179)
H33: at (1.227, 1.796, 0.953)
H34: at (3.604, 2.323, 0.649)

NCC/C=C\C1CC1

Bonds of each atom but hydrogen, with their lengths:
N1: C2 1.461, H9 1.013, H10 1.011
C2: N1 1.461, C3 1.527, H11 1.089, H12 1.098
C3: C2 1.527, C4 1.500, H13 1.092, H14 1.090
C4: C3 1.500, C5 1.338, H15 1.084
C5: C4 1.338, C6 1.472, H16 1.086
C6: C5 1.472, C7 1.512, C8 1.510, H17 1.080
C7: C6 1.512, C8 1.498, H18 1.080, H19 1.078
C8: C6 1.510, C7 1.498, H20 1.079, H21 1.079

N1: at (-1.767, 1.304, -0.641)
C2: at (-0.871, 2.383, -0.233)
C3: at (0.550, 1.844, -0.086)
C4: at (0.669, 0.874, 1.052)
C5: at (0.637, -0.461, 0.962)
C6: at (0.488, -1.258, -0.267)
C7: at (-0.255, -2.571, -0.174)
C8: at (1.230, -2.569, -0.374)
H9: at (-1.757, 0.573, 0.060)
H10: at (-2.719, 1.638, -0.703)
H11: at (-0.885, 3.146, -1.010)
H12: at (-1.168, 2.867, 0.707)
H13: at (1.224, 2.685, 0.089)
H14: at (0.841, 1.380, -1.028)
H15: at (0.759, 1.308, 2.041)
H16: at (0.724, -1.037, 1.879)
H17: at (0.345, -0.708, -1.185)
H18: at (-0.630, -2.854, 0.799)
H19: at (-0.882, -2.847, -1.006)
H20: at (1.611, -2.847, -1.344)
H21: at (1.853, -2.851, 0.461)

Cc1ccc(-c2cccc(CCl)c2)cc1

Bonds of each atom but hydrogen, with their lengths:
C1: C2 1.503, H16 1.088, H17 1.091, H18 1.090
C2: C1 1.503, C3 1.395, C15 1.393
C3: C2 1.395, C4 1.388, H19 1.083
C4: C3 1.388, C5 1.397, H20 1.083
C5: C4 1.397, C6 1.479, C14 1.395
C6: C5 1.479, C7 1.397, C13 1.395
C7: C6 1.397, C8 1.389, H21 1.081
C8: C7 1.389, C9 1.390, H22 1.081
C9: C8 1.390, C10 1.392, H23 1.082
C10: C9 1.392, C11 1.493, C13 1.392
C11: C10 1.493, Cl12 1.800, H24 1.085, H25 1.085
Cl12: C11 1.800
C13: C6 1.395, C10 1.392, H26 1.083
C14: C5 1.395, C15 1.390, H27 1.082
C15: C2 1.393, C14 1.390, H28 1.082

C1: at (-1.434, 4.502, 1.262)
C2: at (-0.929, 3.124, 0.939)
C3: at (-0.363, 2.320, 1.929)
C4: at (0.124, 1.055, 1.632)
C5: at (0.054, 0.546, 0.333)
C6: at (0.564, -0.806, 0.020)
C7: at (1.732, -1.286, 0.617)
C8: at (2.204, -2.560, 0.327)
C9: at (1.516, -3.374, -0.566)
C10: at (0.349, -2.912, -1.169)
C11: at (-0.399, -3.778, -2.128)
Cl12: at (0.075, -3.430, -3.829)
C13: at (-0.117, -1.634, -0.872)
C14: at (-0.513, 1.349, -0.657)
C15: at (-0.996, 2.617, -0.357)
H16: at (-2.143, 4.846, 0.512)
H17: at (-0.613, 5.219, 1.298)
H18: at (-1.928, 4.520, 2.233)
H19: at (-0.312, 2.686, 2.947)
H20: at (0.535, 0.442, 2.424)
H21: at (2.283, -0.651, 1.297)
H22: at (3.112, -2.916, 0.793)
H23: at (1.884, -4.366, -0.794)
H24: at (-0.191, -4.831, -1.967)
H25: at (-1.469, -3.606, -2.076)
H26: at (-1.035, -1.287, -1.330)
H27: at (-0.561, 0.988, -1.676)
H28: at (-1.427, 3.223, -1.143)